Bond lengths and angles, calculated (isolated molecules, atoms numbered as in the SMILES, hydrogens last)

O=[N+]([O-])/C=C\CB(O)O:

| bond | length (Å) |
| --- | --- |
| O1=N2 | 1.233 |
| N2-O3 | 1.220 |
| N2-C4 | 1.447 |
| C4=C5 | 1.335 |
| C5-C6 | 1.489 |
| C6-B7 | 1.594 |
| B7-O8 | 1.355 |
| B7-O9 | 1.359 |

| angle | value (degrees) |
| --- | --- |
| O1-N2-O3 | 124.0 |
| O1-N2-C4 | 119.5 |
| O3-N2-C4 | 116.5 |
| N2-C4-C5 | 124.0 |
| C4-C5-C6 | 130.4 |
| C5-C6-B7 | 111.0 |
| C6-B7-O8 | 122.0 |
| C6-B7-O9 | 118.2 |
| O8-B7-O9 | 119.8 |

O=[N+]([O-])/C=C\CC1CC1:

| bond | length (Å) |
| --- | --- |
| O1=N2 | 1.225 |
| N2-O3 | 1.224 |
| N2-C4 | 1.453 |
| C4=C5 | 1.332 |
| C5-C6 | 1.497 |
| C6-C7 | 1.511 |
| C7-C8 | 1.502 |
| C8-C9 | 1.506 |
| C9-C7 | 1.499 |

| angle | value (degrees) |
| --- | --- |
| O1-N2-O3 | 124.9 |
| O1-N2-C4 | 115.8 |
| O3-N2-C4 | 119.3 |
| N2-C4-C5 | 124.1 |
| C4-C5-C6 | 129.6 |
| C5-C6-C7 | 110.8 |
| C6-C7-C8 | 119.2 |
| C6-C7-C9 | 119.2 |
| C8-C7-C9 | 60.2 |
| C7-C8-C9 | 59.8 |
| C8-C9-C7 | 60.0 |

O=[N+]([O-])/C=C/Cc1ccc([N+](=O)[O-])cc1:

| bond | length (Å) |
| --- | --- |
| O1=N2 | 1.222 |
| N2-O3 | 1.224 |
| N2-C4 | 1.457 |
| C4=C5 | 1.327 |
| C5-C6 | 1.499 |
| C6-C7 | 1.503 |
| C7:C8 | 1.395 |
| C8:C9 | 1.388 |
| C9:C10 | 1.386 |
| C10-N11 | 1.469 |
| N11=O12 | 1.222 |
| N11-O13 | 1.222 |
| C10:C14 | 1.385 |
| C14:C15 | 1.388 |
| C15:C7 | 1.395 |

| angle | value (degrees) |
| --- | --- |
| O1-N2-O3 | 125.2 |
| O1-N2-C4 | 119.2 |
| O3-N2-C4 | 115.6 |
| N2-C4-C5 | 120.2 |
| C4-C5-C6 | 124.5 |
| C5-C6-C7 | 114.4 |
| C6-C7-C8 | 120.4 |
| C6-C7-C15 | 120.4 |
| C8-C7-C15 | 119.1 |
| C7-C8-C9 | 120.9 |
| C8-C9-C10 | 118.4 |
| C9-C10-N11 | 118.8 |
| C9-C10-C14 | 122.3 |
| N11-C10-C14 | 118.8 |

O=[N+]([O-])/C=C\Cc1ccc([N+](=O)[O-])cc1:

| bond | length (Å) |
| --- | --- |
| O1=N2 | 1.226 |
| N2-O3 | 1.223 |
| N2-C4 | 1.454 |
| C4=C5 | 1.331 |
| C5-C6 | 1.499 |
| C6-C7 | 1.512 |
| C7:C8 | 1.394 |
| C8:C9 | 1.389 |
| C9:C10 | 1.385 |
| C10-N11 | 1.468 |
| N11=O12 | 1.222 |
| N11-O13 | 1.222 |
| C10:C14 | 1.387 |
| C14:C15 | 1.387 |
| C15:C7 | 1.396 |

| angle | value (degrees) |
| --- | --- |
| O1-N2-O3 | 124.8 |
| O1-N2-C4 | 119.6 |
| O3-N2-C4 | 115.6 |
| N2-C4-C5 | 124.8 |
| C4-C5-C6 | 130.2 |
| C5-C6-C7 | 109.9 |
| C6-C7-C8 | 120.6 |
| C6-C7-C15 | 120.0 |
| C8-C7-C15 | 119.4 |
| C7-C8-C9 | 120.8 |
| C8-C9-C10 | 118.3 |
| C9-C10-N11 | 118.8 |
| C9-C10-C14 | 122.3 |
| N11-C10-C14 | 118.9 |

O=[N+]([O-])/C=C/Cc1cccs1:

| bond | length (Å) |
| --- | --- |
| O1=N2 | 1.222 |
| N2-O3 | 1.225 |
| N2-C4 | 1.456 |
| C4=C5 | 1.327 |
| C5-C6 | 1.500 |
| C6-C7 | 1.496 |
| C7:C8 | 1.367 |
| C8:C9 | 1.422 |
| C9:C10 | 1.365 |
| C10:S11 | 1.712 |
| S11:C7 | 1.720 |

| angle | value (degrees) |
| --- | --- |
| O1-N2-O3 | 125.0 |
| O1-N2-C4 | 119.3 |
| O3-N2-C4 | 115.7 |
| N2-C4-C5 | 120.3 |
| C4-C5-C6 | 124.1 |
| C5-C6-C7 | 114.9 |
| C6-C7-C8 | 127.9 |
| C6-C7-S11 | 121.3 |
| C8-C7-S11 | 110.8 |
| C7-C8-C9 | 113.0 |
| C8-C9-C10 | 112.3 |
| C9-C10-S11 | 111.5 |
| C10-S11-C7 | 92.4 |

O=[N+]([O-])C/C=C/Br:

| bond | length (Å) |
| --- | --- |
| O1=N2 | 1.220 |
| N2-O3 | 1.219 |
| N2-C4 | 1.503 |
| C4-C5 | 1.492 |
| C5=C6 | 1.328 |
| C6-Br7 | 1.875 |

| angle | value (degrees) |
| --- | --- |
| O1-N2-O3 | 125.9 |
| O1-N2-C4 | 116.5 |
| O3-N2-C4 | 117.7 |
| N2-C4-C5 | 109.8 |
| C4-C5-C6 | 120.7 |
| C5-C6-Br7 | 122.7 |